# Geometry, computed (gas phase, Å, at the energy minimum)

## O=C(O[C@@]12CCC[C@]1(/N=C\c1ccncn1)CCC2)C1CCCC1, C19H25N3O2

49
C19H25N3O2
H -0.7369 -0.6480 -3.8983
H 2.5894 -0.3806 -2.0580
H -0.5342 -2.7640 -2.2467
H -0.2704 -0.0317 2.6540
C 1.8203 4.0937 -2.5148
O -0.5310 -1.5293 0.4831
C 2.3161 -0.1363 -1.0281
H 2.4402 -1.0700 0.9118
C 0.7880 0.0901 -0.9628
O -2.1043 -0.0059 -0.0792
H 0.8843 -1.1551 -3.4476
H -1.0629 -3.4956 4.1669
C -1.6197 -0.7767 0.7146
H -0.0698 -1.1019 4.8117
H 1.2192 -3.0922 0.1123
C 0.2066 -1.3751 -0.7429
C 0.5733 3.1242 -0.8910
H -1.0524 5.5705 -2.5333
H -2.0764 -3.1695 1.6923
H 2.7633 4.1453 -3.0429
C -2.1370 -1.0058 2.1098
H -0.7776 1.0263 -2.1111
H 0.2202 2.6122 1.1938
C -0.4737 3.9902 -1.1888
C 0.1791 0.5372 -2.3003
H 2.8528 0.7658 -0.7451
C -2.1395 -2.4916 2.5410
C -0.9663 -2.6319 3.5104
C 1.4366 -2.2764 -0.5748
C -0.0601 -0.7708 -3.0548
C -1.2171 -0.2807 3.1347
H -1.6651 0.6467 3.4866
H -1.8169 -1.2851 4.9586
C 2.5611 -1.3467 -0.1365
C -0.6186 -1.7090 -1.9866
C 0.4421 2.1496 0.2312
N 0.5352 0.8859 0.2282
H -3.1410 -0.5886 2.1275
C -0.2740 4.8835 -2.2280
H -1.4070 3.9481 -0.6459
H -1.6646 -1.4739 -1.8109
C -0.9832 -1.2995 4.2528
H -3.0722 -2.7018 3.0663
H 1.6884 -2.7095 -1.5458
H 0.8280 1.2194 -2.8446
H -0.0345 -2.7289 2.9507
N 1.7354 3.1767 -1.5506
H 3.5504 -1.7826 -0.2660
N 0.8766 4.9493 -2.9031

Rotational constants (GHz): 0.428, 0.166, 0.146

## C[C@H](c1cnnnc1)[C@H]1CS[C@H]2OCC[C@H]2C[C@H]1C(=O)O, C14H19N3O3S

40
C14H19N3O3S
C -0.1605 0.8971 -0.6079
H 0.3619 3.9539 -0.4640
C -0.9409 -2.4798 -0.1414
C -0.4196 2.0049 1.7034
H 1.0306 0.5306 1.1390
H -0.6522 -5.2451 -0.6138
H -0.3720 -0.9644 1.2491
C 0.5340 1.3880 0.6788
H 0.9419 -5.1851 0.1630
H -0.4911 1.7782 -1.1643
O 0.6358 -3.7893 -1.3065
C 2.9607 2.1273 0.5430
H -0.9821 2.8350 1.2752
C 0.1245 -4.5827 -0.2256
O -3.4282 0.5622 0.8922
C 0.8336 0.1728 -1.5217
H -1.2280 -4.0188 1.3939
H -1.7076 -0.3489 -1.3536
N 3.5965 4.1669 -0.3017
H 1.6817 0.8231 -1.7350
C 1.6164 2.3739 0.3270
C -2.6321 0.8452 0.0367
H -1.8640 -2.8122 -0.6295
H -2.0917 -1.2816 1.1957
H 0.3473 -3.2071 1.4202
H -3.6061 2.3563 -0.4613
O -2.7819 1.9391 -0.7427
H 0.3607 -0.0544 -2.4797
C -1.4165 0.0289 -0.3647
N 3.9202 3.0051 0.2355
C 1.3653 3.6161 -0.2363
C -0.4422 -3.5933 0.7734
C 0.1437 -2.4742 -1.2252
H 3.3049 1.1950 0.9738
S 1.5571 -1.3611 -0.8894
H 0.1435 2.3861 2.5541
H -1.1299 1.2703 2.0782
C -1.2041 -1.1652 0.5753
H -0.2423 -2.1754 -2.2028
N 2.3326 4.4827 -0.5405

Rotational constants (GHz): 0.423, 0.204, 0.154

## C[C@H](c1cnnnc1)[C@H]1CS[C@H]2OCC[C@@H]2C[C@H]1C(=O)O, C14H19N3O3S

40
C14H19N3O3S
C -0.4839 0.0212 -1.5653
H -1.6509 -1.7662 1.2619
H -1.4545 -1.7786 -1.0766
H 0.8527 -0.9235 3.1925
H 2.1713 2.1274 -0.5810
H 0.0577 3.3461 -2.4546
C 2.1551 -2.4317 2.2794
H 1.6338 -0.0387 -0.9702
S 1.1341 -2.3104 -1.4906
H 1.2132 2.0303 -2.6282
H 0.2733 -3.3743 0.4229
H 2.9824 -1.7470 2.4624
H 0.0606 -2.4703 2.8642
N 1.0640 2.8172 2.3847
H 1.0646 -0.4679 0.8338
C -1.4084 -0.7897 -0.6165
C 0.1530 2.2655 -2.5497
C -0.7338 2.3267 1.0397
H -1.5606 1.8573 -1.3565
H -0.3253 1.9593 -3.4794
H -4.2274 -0.0307 -1.9066
C -1.0223 -0.9687 0.8557
N 1.8950 2.6139 1.3789
C 0.9556 -0.5243 -1.6673
O 2.2054 -2.8182 0.8935
C -0.5081 1.5596 -1.3647
C 0.7990 -1.7568 2.4946
H -1.2705 -0.0780 1.4281
O -3.3810 0.3924 0.1497
C -2.8023 -0.2177 -0.7134
O -3.3513 -0.4373 -1.9262
C 0.9534 -2.5221 0.3003
H -1.8128 2.2456 0.9873
C 1.4174 2.2451 0.1857
C 0.4330 -1.3230 1.0788
H 2.2863 -3.3172 2.9000
H 1.3415 -0.3207 -2.6655
N -0.2447 2.7074 2.2213
H -0.9335 -0.1311 -2.5499
C 0.0689 2.0291 -0.0530

Rotational constants (GHz): 0.328, 0.287, 0.221